Computed electron affinities of radicals (gas phase, 298.15 K, machine-learned potential, ±0.5 kcal/mol)

radical: anion; electron affinity (kcal/mol)
- [CH2]C(=O)NCC(C)(C)C=C: C=CC(C)(C)CNC([CH2-])=O; 36.7
- C=CC(C)(C)C[N]C(C)=O: C=CC(C)(C)C[N-]C(C)=O; 63.7